Electron affinities of radicals, calculated (gas phase, 298.15 K, ±0.5 kcal/mol)

{"radical": "CP(CBr)C1C[N]C1", "anion": "CP(CBr)C1C[N-]C1", "electron_affinity_kcal_per_mol": 23.2}